**Conformers, computed (gas phase, atoms numbered as in the SMILES, hydrogens last, from a machine-learned potential, ±0.004 eV)**

CC(C)(C)[C@H]1CC[C@@H](CCO)C1

conformer	shape	energy above the lowest (eV)
1	C1-C2-C5-C6 175°; C7-C8-C9-C10 -61°; C8-C9-C10-O11 -61°; C9-C10-O11-H32 -179°	0.000
2	C1-C2-C5-C6 -64°; C7-C8-C9-C10 179°; C8-C9-C10-O11 60°; C9-C10-O11-H32 179°	0.002
3	C1-C2-C5-C6 57°; C7-C8-C9-C10 -62°; C8-C9-C10-O11 -59°; C9-C10-O11-H32 -60°	0.006
4	C1-C2-C5-C6 175°; C7-C8-C9-C10 179°; C8-C9-C10-O11 63°; C9-C10-O11-H32 -64°	0.011
5	C1-C2-C5-C6 176°; C7-C8-C9-C10 -64°; C8-C9-C10-O11 -179°; C9-C10-O11-H32 -179°	0.014

C=Cc1cc2cccc(OC)c2[nH]1

conformer	shape	energy above the lowest (eV)
1	C1-C2-C3-C4 180°; C8-C9-O10-C11 0°	0.000
2	C1-C2-C3-C4 0°; C8-C9-O10-C11 0°	0.061

N#CC[C@](O)(C#N)CO

conformer	shape	energy above the lowest (eV)
1	C2-C3-C4-O5 52°; C3-C4-O5-H12 -56°; C3-C4-C8-O9 -59°; C4-C8-O9-H15 -63°	0.000
2	C2-C3-C4-O5 -65°; C3-C4-O5-H12 165°; C3-C4-C8-O9 -174°; C4-C8-O9-H15 170°; hydrogen bond O5-H···O9 2.17 Å	0.051
3	C2-C3-C4-O5 -175°; C3-C4-O5-H12 168°; C3-C4-C8-O9 -169°; C4-C8-O9-H15 -156°; hydrogen bond O5-H···O9 2.17 Å	0.058
4	C2-C3-C4-O5 61°; C3-C4-O5-H12 163°; C3-C4-C8-O9 -173°; C4-C8-O9-H15 -78°; hydrogen bond O5-H···O9 2.25 Å	0.062
5	C2-C3-C4-O5 -179°; C3-C4-O5-H12 84°; C3-C4-C8-O9 -65°; C4-C8-O9-H15 -175°; hydrogen bond O5-H···O9 2.14 Å	0.066